**Bond lengths and angles of C[Si](C)(C[N+](=O)[O-])c1cncc(NC(=O)Nc2cn[nH]n2)c1 (calculated, gas phase, atoms numbered as in the SMILES, hydrogens last)**

bond: length (Å)
C1-Si2: 1.857
Si2-C3: 1.857
Si2-C4: 1.907
C4-N5: 1.479
N5=O6: 1.224
N5-O7: 1.223
Si2-C8: 1.867
C8:C9: 1.394
C9:N10: 1.339
N10:C11: 1.326
C11:C12: 1.400
C12-N13: 1.400
N13-C14: 1.361
C14=O15: 1.216
C14-N16: 1.392
N16-C17: 1.379
C17:C18: 1.407
C18:N19: 1.330
N19:N20: 1.313
N20:N21: 1.333
C12:C22: 1.390
C22:C8: 1.401
N21:C17: 1.330

angle: value (degrees)
C1-Si2-C3: 112.6
C1-Si2-C4: 108.8
C1-Si2-C8: 111.5
C3-Si2-C4: 108.1
C3-Si2-C8: 111.1
C4-Si2-C8: 104.3
Si2-C4-N5: 110.4
C4-N5-O6: 117.5
C4-N5-O7: 117.6
O6-N5-O7: 124.8
Si2-C8-C9: 122.1
Si2-C8-C22: 120.0
C9-C8-C22: 117.8
C8-C9-N10: 124.0